**Bonds broken and formed, computed (isolated molecules, 298.15 K, bond dissociation enthalpies in kJ/mol, from a machine-learned potential, ±3 kJ/mol)**

CC(Cc1ccc(C#N)cc1)OC(=O)CS(C)=O + methane, C -> CCc1ccc(C#N)cc1 + CCOC(=O)CS(C)=O
Broken: C-C in CC(Cc1ccc(C#N)cc1)OC(=O)CS(C)=O 331.4, C-H in methane, C 438.0
Formed: C-C in CCc1ccc(C#N)cc1 322.8, C-H in CCOC(=O)CS(C)=O 411.2
ΔH = 769.4 - 734.0 = 35.4 kJ/mol